# Enthalpies of homolysis, computed (gas phase, 298.15 K, from a machine-learned potential, ±2 kJ/mol)

## C=C(C)CF

bond  radicals formed     enthalpy of homolysis (kJ/mol)
C-H   C=C(C)[CH]F + [H]   359.7
C-H   [CH2]C(=C)CF + [H]  373.4
C-F   [CH2]C(=C)C + [F]   413.8
C-C   C=[C]C + [CH2]F     418.0
C-C   C=[C]CF + [CH3]     423.4
C-H   [CH]=C(C)CF + [H]   470.1

## CC#CC(C#N)CC(C)(C)C

bond  radicals formed                enthalpy of homolysis (kJ/mol)
C-C   CC#C[CH]C#N + [CH2]C(C)(C)C    296.8
C-H   CC#C[C](C#N)CC(C)(C)C + [H]    329.2
C-C   CC#CC(C#N)C[C](C)C + [CH3]     356.0
C-C   [CH2]C(C#N)C#CC + C[C](C)C     367.7
C-H   [CH2]C#CC(C#N)CC(C)(C)C + [H]  383.7
C-H   CC#CC(C#N)[CH]C(C)(C)C + [H]   419.6
C-H   [CH2]C(C)(C)CC(C#N)C#CC + [H]  424.9
C-C   CC#C[CH]CC(C)(C)C + [C]#N      432.5
C-C   [C]#CC + CC(C)(C)C[CH]C#N      462.8
C-C   [CH3] + [C]#CC(C#N)CC(C)(C)C   531.0

## CC(C)c1cccc(C(=O)Cc2ccccc2)c1

bond  radicals formed                          enthalpy of homolysis (kJ/mol)
C-C   CC(C)c1cccc([C]=O)c1 + [CH2]c1ccccc1     302.3
C-C   [CH3] + C[CH]c1cccc(C(=O)Cc2ccccc2)c1    323.8
C-H   CC(C)c1cccc(C(=O)[CH]c2ccccc2)c1 + [H]   353.9
C-H   C[C](C)c1cccc(C(=O)Cc2ccccc2)c1 + [H]    366.5
C-C   [CH2]C(=O)c1cccc(C(C)C)c1 + [c]1ccccc1   408.1
C-C   CC(C)c1c[c]ccc1 + O=[C]Cc1ccccc1         414.2
C-C   C[CH]C + O=C(Cc1ccccc1)c1c[c]ccc1        425.1
C-H   [CH2]C(C)c1cccc(C(=O)Cc2ccccc2)c1 + [H]  425.3
C-H   CC(C)c1[c]c(C(=O)Cc2ccccc2)ccc1 + [H]    462.0
C-H   CC(C)c1cc[c]c(C(=O)Cc2ccccc2)c1 + [H]    469.8
C-H   CC(C)c1c[c]cc(C(=O)Cc2ccccc2)c1 + [H]    470.4
C-H   CC(C)c1[c]ccc(C(=O)Cc2ccccc2)c1 + [H]    471.0
C-H   CC(C)c1cccc(C(=O)Cc2c[c]ccc2)c1 + [H]    471.3
C-H   CC(C)c1cccc(C(=O)Cc2[c]cccc2)c1 + [H]    472.6
C-H   CC(C)c1cccc(C(=O)Cc2cc[c]cc2)c1 + [H]    472.6

## CC(=O)C1CCC(=O)C(CN)C1

bond  radicals formed                   enthalpy of homolysis (kJ/mol)
C-C   CC(=O)C1C[CH]C(=O)CC1 + [CH2]N    319.4
C-C   C[C]=O + NCC1C[CH]CCC1=O          342.5
C-C   [CH3] + NCC1CC([C]=O)CCC1=O       350.6
C-N   [CH2]C1CC(C(C)=O)CCC1=O + [NH2]   365.8
C-H   CC(=O)[C]1CCC(=O)C(CN)C1 + [H]    371.7
C-H   CC(=O)C1CCC(=O)[C](CN)C1 + [H]    376.2
C-H   CC(=O)C1C[CH]C(=O)C(CN)C1 + [H]   382.1
C-H   CC(=O)C1CCC(=O)C([CH]N)C1 + [H]   385.8
C-H   [CH2]C(=O)C1CCC(=O)C(CN)C1 + [H]  401.4
C-H   CC(=O)C1[CH]C(CN)C(=O)CC1 + [H]   410.5
C-H   CC(=O)C1[CH]CC(=O)C(CN)C1 + [H]   412.4
N-H   CC(=O)C1CCC(=O)C(C[NH])C1 + [H]   418.3

## O=C(CC(O)c1ccc(Cl)cc1)C[N+](=O)[O-]

bond  radicals formed                               enthalpy of homolysis (kJ/mol)
C-N   [CH2]C(=O)CC(O)c1ccc(Cl)cc1 + O=[N+][O-]      211.1
C-C   [CH2]C(=O)C[N+](=O)[O-] + O[CH]c1ccc(Cl)cc1   292.2
C-C   O=[C]CC(O)c1ccc(Cl)cc1 + [CH2][N+](=O)[O-]    337.6
C-H   O=C(C[C](O)c1ccc(Cl)cc1)C[N+](=O)[O-] + [H]   345.1
C-O   O=C(C[CH]c1ccc(Cl)cc1)C[N+](=O)[O-] + [OH]    364.0
C-C   O=[C]C[N+](=O)[O-] + [CH2]C(O)c1ccc(Cl)cc1    369.8
C-H   O=C([CH]C(O)c1ccc(Cl)cc1)C[N+](=O)[O-] + [H]  392.1
C-H   O=C([CH][N+](=O)[O-])CC(O)c1ccc(Cl)cc1 + [H]  402.2
C-Cl  O=C(CC(O)c1cc[c]cc1)C[N+](=O)[O-] + [Cl]      406.3
C-C   O=C(C[CH]O)C[N+](=O)[O-] + Clc1cc[c]cc1       419.7
O-H   [O]C(CC(=O)C[N+](=O)[O-])c1ccc(Cl)cc1 + [H]   457.7
C-H   O=C(CC(O)c1[c]cc(Cl)cc1)C[N+](=O)[O-] + [H]   470.3
C-H   O=C(CC(O)c1c[c]c(Cl)cc1)C[N+](=O)[O-] + [H]   479.6

## C[Si](C)(C)Nc1nsc(O)n1

bond  radicals formed                   enthalpy of homolysis (kJ/mol)
O-H   C[Si](C)(C)Nc1nsc([O])n1 + [H]    327.7
C-Si  [CH3] + C[Si](C)Nc1nsc(O)n1       393.9
N-H   C[Si](C)(C)[N]c1nsc(O)n1 + [H]    422.4
C-H   [CH2][Si](C)(C)Nc1nsc(O)n1 + [H]  425.3
N-Si  C[Si](C)C + [NH]c1nsc(O)n1        435.0
C-O   C[Si](C)(C)Nc1n[c]sn1 + [OH]      480.9
C-N   C[Si](C)(C)[NH] + Oc1n[c]ns1      499.4

## C#CC(C)(C)CCC

bond  radicals formed           enthalpy of homolysis (kJ/mol)
C-C   C#C[C](C)C + [CH2]CC      317.4
C-C   C#C[C](C)CCC + [CH3]      320.3
C-C   C#CC(C)(C)C[CH2] + [CH3]  372.5
C-C   C#CC([CH2])(C)C + [CH2]C  376.0
C-H   C#CC(C)(C)C[CH]C + [H]    411.7
C-H   C#CC(C)(C)[CH]CC + [H]    419.0
C-H   C#CC(C)(C)CC[CH2] + [H]   424.0
C-H   C#CC([CH2])(C)CCC + [H]   432.2
C-C   [C]#C + CCC[C](C)C        511.8
C-H   [C]#CC(C)(C)CCC + [H]     556.3

## COC(=O)C=CC=O

bond  radicals formed          enthalpy of homolysis (kJ/mol)
C-H   COC(=O)C=C[C]=O + [H]    337.0
C-O   [CH3] + [O]C(=O)C=CC=O   374.3
C-C   [CH]=CC(=O)OC + [CH]=O   404.0
C-H   [CH2]OC(=O)C=CC=O + [H]  415.5
C-O   C[O] + O=[C]C=CC=O       422.9
C-C   CO[C]=O + [CH]=CC=O      437.9
C-H   COC(=O)C=[C]C=O + [H]    464.3
C-H   COC(=O)[C]=CC=O + [H]    471.2